Tautomeric equilibria, computed (gas phase, 298.15 K, machine-learned potential, ±0.6 kcal/mol)

tautomer A: tautomer B, ΔH (A to B) (kcal/mol), ΔG (A to B) (kcal/mol)
- COC(=O)C1CCCC(C(F)(F)F)O1: COC(O)=C1CCCC(C(F)(F)F)O1, 23.9, 23.4